# Bridge cut from silver chloride, Ag19Cl19, computed

Root-mean-square spreads of the atoms along three axes (Å): as cut 6.4 × 3.1 × 1.1, relaxed 3.6 × 2.4 × 2.0

Energy released: 17.6 eV, ±2%


# Cross cut from calcium oxide, Ca18O18

Root-mean-square spreads of the atoms along three axes (Å): as cut 3.2 × 3.0 × 2.9, relaxed 3.2 × 2.8 × 1.8

Energy released: 26.8 eV, ±2%


# Snowman cut from zinc oxide, Zn10O10, heated, 1.5 ps at each temperature

temperature (K): 300, 700, 1100, 1600, 2200
bonds left from before heating: 100%, 100%, 93%, 85%, 67%
pieces: 1, 1, 1, 1, 1
outcome: bends but holds, bends but holds, bends but holds, bends but holds, loses its order

Relaxed (Å):
O -0.69 -0.54 2.02
O -1.61 -1.91 4.29
O 0.14 0.03 -1.23
Zn 0.92 -1.56 -1.18
Zn -0.34 -2.29 2.94
Zn -0.90 -1.29 5.87
Zn -0.01 0.39 0.54
Zn -1.38 0.03 3.63
Zn 1.73 -2.04 7.92
O 1.38 -3.01 2.86
O 1.71 -3.03 -0.61
O 2.39 0.13 4.23
O 0.75 -1.07 6.75
O 1.30 1.68 1.39
O -0.85 0.68 5.29
Zn 2.21 -2.56 1.07
Zn 2.47 -1.67 3.61
Zn 2.46 0.52 2.31
Zn 1.01 0.42 5.41
O 3.22 -1.13 1.88


# Spider cut from germanium, Ge29H32, heated, 1.5 ps at each temperature

| temperature (K) | bonds left from before heating | pieces | outcome |
| --- | --- | --- | --- |
| 300 | 100% | 1 | holds its shape |
| 700 | 100% | 1 | holds its shape |
| 1100 | 100% | 1 | holds its shape |
| 1600 | 97% | 1 | holds its shape |
| 2200 | 93% | 1 | holds its shape |


# Starfish cut from gold, Au40

Root-mean-square spreads of the atoms along three axes (Å): as cut 4.3 × 3.6 × 1.4, relaxed 3.4 × 2.4 × 1.7

Energy released: 21.3 eV, error not measured


# Wagon cut from potassium bromide, K28Br28, heated, 1.5 ps at each temperature

| temperature (K) | bonds left from before heating | pieces | outcome |
| --- | --- | --- | --- |
| 300 | 100% | 1 | bends but holds |
| 700 | 100% | 1 | bends but holds |
| 1100 | 93% | 1 | bends but holds |
| 1600 | 68% | 1 | loses its order |
| 2200 | 44% | 1 | loses its order |